# Computed heats of reaction (isolated molecules, 298.15 K, ±3 kJ/mol)

reaction	type	heat of reaction (kJ/mol)
NCc1cccc(C=O)n1 + chlorine, ClCl ⇌ NCc1cc(Cl)cc(C=O)n1 + hydrogen chloride, Cl	chlorination of the aromatic ring	-121.5
NCc1cccc(C=O)n1 + chlorine, ClCl ⇌ NCc1nc(C=O)ccc1Cl + hydrogen chloride, Cl	chlorination of the aromatic ring	-118.7
NCc1cccc(CN)n1 + chlorine, ClCl ⇌ NCc1cccc(C(N)Cl)n1 + hydrogen chloride, Cl	chlorination of a saturated carbon	-145.6
NCc1cccc(CN)n1 + chlorine, ClCl ⇌ NCc1cc(Cl)cc(CN)n1 + hydrogen chloride, Cl	chlorination of the aromatic ring	-123.6
NCc1cccc(Cc2ccccc2)n1 + chlorine, ClCl ⇌ NC(Cl)c1cccc(Cc2ccccc2)n1 + hydrogen chloride, Cl	chlorination of a saturated carbon	-145.7
NCc1cccc(Cl)n1 + chlorine, ClCl ⇌ NCc1nc(Cl)ccc1Cl + hydrogen chloride, Cl	chlorination of the aromatic ring	-117.6
NCc1cccc(Cl)n1 + nitric acid, O[N+](=O)[O-] ⇌ NCc1nc(Cl)ccc1[N+](=O)[O-] + water, O	nitration of the aromatic ring with nitric acid	-106.3